Tautomeric equilibria, computed (gas phase, 298.15 K, ±1.2 kJ/mol)

| tautomer A | tautomer B | ΔH (A to B) (kJ/mol) | ΔG (A to B) (kJ/mol) |
| --- | --- | --- | --- |
| C=CCC(O)=S | C=CCC(=O)S | -17 | -18 |
| C=CC=C(O)S | C=CCC(=O)S | -50 | -51 |